Effects of one substituent, computed (gas phase, 298.15 K, ±0.6 kcal/mol)

Bond dissociation enthalpy

substituent: molecule | product | bond dissociation enthalpy (kcal/mol)
vinyl: C=Cc1cccc(-c2ccc(C)cc2)c1 | C=Cc1[c]ccc(-c2ccc(C)cc2)c1 + [H] | 112.4
formyl: Cc1ccc(-c2cccc(C=O)c2)cc1 | Cc1ccc(-c2cc[c]c(C=O)c2)cc1 + [H] | 113.7
mercapto: Cc1ccc(-c2cccc(S)c2)cc1 | Cc1ccc(-c2cc[c]c(S)c2)cc1 + [H] | 113.1
H: Cc1ccc(-c2ccccc2)cc1 | Cc1ccc(-c2cc[c]cc2)cc1 + [H] | 112.9
chloromethyl: Cc1ccc(-c2cccc(CCl)c2)cc1 | Cc1ccc(-c2cc[c]c(CCl)c2)cc1 + [H] | 113.4

substituent: molecule | product | bond dissociation enthalpy (kcal/mol)
nitro: N#Cc1cccc(S(=O)(=O)NC[N+](=O)[O-])c1 | N#Cc1cccc(S(=O)(=O)N[CH][N+](=O)[O-])c1 + [H] | 91.4
acetamido: CC(=O)NCNS(=O)(=O)c1cccc(C#N)c1 | CC(=O)N[CH]NS(=O)(=O)c1cccc(C#N)c1 + [H] | 94.5
fluoro: N#Cc1cccc(S(=O)(=O)NCF)c1 | N#Cc1cccc(S(=O)(=O)N[CH]F)c1 + [H] | 100.4
acetyl: CC(=O)CNS(=O)(=O)c1cccc(C#N)c1 | CC(=O)[CH]NS(=O)(=O)c1cccc(C#N)c1 + [H] | 84.0
trifluoromethyl: N#Cc1cccc(S(=O)(=O)NCC(F)(F)F)c1 | N#Cc1cccc(S(=O)(=O)N[CH]C(F)(F)F)c1 + [H] | 96.2

Proton affinity

substituent: molecule | product | proton affinity (kcal/mol)
difluoromethyl: NC(O)CC(F)F | [NH3+]C(O)CC(F)F | 212.8
ethyl: CCCC(N)O | CCCC([NH3+])O | 216.4
hydroxy: NC(O)CO | [NH3+]C(O)CO | 216.7
4-fluorophenyl: NC(O)Cc1ccc(F)cc1 | [NH3+]C(O)Cc1ccc(F)cc1 | 217.1
methoxycarbonyl: COC(=O)CC(N)O | COC(=O)CC([NH3+])O | 220.0